Computed geometry of CN(C)c1csc(CN)n1, C6H11N3S (gas phase, Å, at the energy minimum):

21
C6H11N3S
H 1.708 -1.421 -2.728
H -1.520 -0.966 2.838
S 2.133 -0.713 0.477
H 1.341 0.286 -2.935
N 3.303 -0.219 -2.179
H 3.507 0.751 -1.981
H -2.980 -0.014 2.567
H -3.496 0.783 0.433
C 0.702 -0.515 1.404
N -1.686 -0.092 0.953
C -0.359 -0.244 0.577
C -1.910 -0.059 2.380
H -2.264 0.799 -0.839
C 1.224 -0.392 -0.948
H -2.147 1.934 0.519
N -0.043 -0.163 -0.760
H -1.434 0.808 2.860
C -2.437 0.917 0.224
C 1.867 -0.431 -2.299
H 3.772 -0.457 -3.041
H 0.718 -0.591 2.476

Rotational constants (GHz): 2.671, 0.686, 0.562